Conformers of C1CCC(CN[C@@H]2CCS[C@@H]3CCCS[C@H]23)C1 (calculated, gas phase, atoms numbered as in the SMILES, hydrogens last, from a machine-learned potential, ±0.1 kcal/mol)

conformer: shape, energy above the lowest (kcal/mol)
- 1: C3-C4-C5-N6 -178°; C4-C5-N6-C7 -164°; C5-N6-C7-C8 -64°; N6 on C7 axial; C12 on C11 axial; S15 on C16 equatorial; S10 on C11 equatorial; C7 on C16 axial, 0.00
- 2: C3-C4-C5-N6 -177°; C4-C5-N6-C7 177°; C5-N6-C7-C8 -173°, 4.16
- 3: C3-C4-C5-N6 60°; C4-C5-N6-C7 179°; C5-N6-C7-C8 -76°, 4.31
- 4: C3-C4-C5-N6 -56°; C4-C5-N6-C7 -179°; C5-N6-C7-C8 -164°, 4.67
- 5: C3-C4-C5-N6 -61°; C4-C5-N6-C7 179°; C5-N6-C7-C8 -169°, 4.67